## Calculated bonds broken and formed (gas phase, 298.15 K, bond dissociation enthalpies in kcal/mol, machine-learned potential, ±0.5 kcal/mol)

C=C(CC#N)C1CO1 + O → N#CCO + C=CC1CO1
Broken: C-C in C=C(CC#N)C1CO1 92.2, O-H in O 118.6
Formed: C-O in N#CCO 83.3, C-H in C=CC1CO1 109.5
ΔH = 210.8 - 192.8 = 18.0 kcal/mol

C=C(CC(=O)O)C1CO1 + OO → O=C(O)CO + C=C(O)C1CO1
Broken: C-C in C=C(CC(=O)O)C1CO1 95.5, O-O in OO 50.1
Formed: C-O in O=C(O)CO 90.6, C-O in C=C(O)C1CO1 111.3
ΔH = 145.6 - 201.9 = -56.3 kcal/mol

C=C(CN)C1CO1 + CCl → C=C(C)C1CO1 + NCCl
Broken: C-C in C=C(CN)C1CO1 92.5, C-Cl in CCl 83.6
Formed: C-C in C=C(C)C1CO1 100.5, C-Cl in NCCl 81.9
ΔH = 176.1 - 182.4 = -6.3 kcal/mol

C=C(CO)C1CO1 + O → OC1CO1 + C=CCO
Broken: C-C in C=C(CO)C1CO1 107.5, O-H in O 118.6
Formed: C-O in OC1CO1 105.5, C-H in C=CCO 108.9
ΔH = 226.1 - 214.4 = 11.7 kcal/mol